**Conformers (computed, isolated molecules, atoms numbered as in the SMILES, hydrogens last, ±0.1 kcal/mol)**

**CC(=S)OCc1cccs1**

conformer: shape | ΔE (kcal/mol)
1: C1-C2-O4-C5 178°; C2-O4-C5-C6 -91°; O4-C5-C6-C7 -101° | 0.00
2: C1-C2-O4-C5 -179°; C2-O4-C5-C6 -179°; O4-C5-C6-C7 110° | 0.12
3: C1-C2-O4-C5 -175°; C2-O4-C5-C6 88°; O4-C5-C6-C7 -101° | 0.18
4: C1-C2-O4-C5 -14°; C2-O4-C5-C6 -74°; O4-C5-C6-C7 -25° | 7.63

**COCOC(=O)OCc1ccc(C(F)(F)F)cc1**

1: C1-O2-C3-O4 75°; O2-C3-O4-C5 -102°; C3-O4-C5-O6 -2°; O4-C5-O7-C8 177°; C5-O7-C8-C9 -82° | 0.00
2: C1-O2-C3-O4 70°; O2-C3-O4-C5 -179°; C3-O4-C5-O6 -1°; O4-C5-O7-C8 -177°; C5-O7-C8-C9 81° | 0.43
3: C1-O2-C3-O4 -69°; O2-C3-O4-C5 -177°; C3-O4-C5-O6 1°; O4-C5-O7-C8 -177°; C5-O7-C8-C9 82° | 0.53
4: C1-O2-C3-O4 71°; O2-C3-O4-C5 178°; C3-O4-C5-O6 1°; O4-C5-O7-C8 176°; C5-O7-C8-C9 -79° | 0.54
5: C1-O2-C3-O4 -69°; O2-C3-O4-C5 -85°; C3-O4-C5-O6 -7°; O4-C5-O7-C8 179°; C5-O7-C8-C9 178° | 0.69

**CCOC(F)(F)O[C@]1(N(O)C#N)CCN(CN)C1**

1: C1-C2-O3-C4 176°; C2-O3-C4-F5 47°; O3-C4-O7-C8 -74°; C4-O7-C8-N9 54°; O7-C8-N9-O10 55°; hydrogen bond O10-H···O3 1.99 Å | 0.00
2: C1-C2-O3-C4 105°; C2-O3-C4-F5 -49°; O3-C4-O7-C8 40°; C4-O7-C8-N9 50°; O7-C8-N9-O10 69° | 2.31
3: C1-C2-O3-C4 174°; C2-O3-C4-F5 -65°; O3-C4-O7-C8 -156°; C4-O7-C8-N9 85°; O7-C8-N9-O10 -174°; hydrogen bond O10-H···N15 1.92 Å | 2.47
4: C1-C2-O3-C4 179°; C2-O3-C4-F5 64°; O3-C4-O7-C8 162°; C4-O7-C8-N9 51°; O7-C8-N9-O10 67° | 2.58
5: C1-C2-O3-C4 -104°; C2-O3-C4-F5 -67°; O3-C4-O7-C8 -162°; C4-O7-C8-N9 -50°; O7-C8-N9-O10 -68° | 3.53